Electron affinities of radicals, calculated (isolated molecules, 298.15 K, machine-learned potential, ±0.018 eV)

radical: anion; electron affinity (eV)
[NH]C(O)CCO: [NH-]C(O)CCO; 1.990
NC([O])CCO: NC([O-])CCO; 2.743
NC(O)CC[O]: NC(O)CC[O-]; 2.701
[NH]C(O)CCc1ccccc1: [NH-]C(O)CCc1ccccc1; 1.516
NC([O])CCc1ccccc1: NC([O-])CCc1ccccc1; 2.385
[NH]CC(O)CCl: [NH-]CC(O)CCl; 1.566
NCC([O])CCl: NCC([O-])CCl; 2.609
NCC([O])CF: NCC([O-])CF; 2.472